Conformers of CO/C(Cc1ccc(OC)cc1)=N\CBr, calculated (isolated molecules, atoms numbered as in the SMILES, hydrogens last, machine-learned potential, ±0.1 kcal/mol):

conformer: shape | energy above the lowest (kcal/mol)
1: C1-O2-C3-C4 5°; O2-C3-C4-C5 73°; C3-C4-C5-C6 -143°; C7-C8-O9-C10 -180°; C3-N13-C14-Br15 -80° | 0.00
2: C1-O2-C3-C4 -3°; O2-C3-C4-C5 -73°; C3-C4-C5-C6 -38°; C7-C8-O9-C10 180°; C3-N13-C14-Br15 79° | 0.30
3: C1-O2-C3-C4 -11°; O2-C3-C4-C5 -71°; C3-C4-C5-C6 134°; C7-C8-O9-C10 180°; C3-N13-C14-Br15 -78° | 0.74
4: C1-O2-C3-C4 -11°; O2-C3-C4-C5 -71°; C3-C4-C5-C6 -45°; C7-C8-O9-C10 -179°; C3-N13-C14-Br15 -77° | 0.80